Distorted molecules: calculated positions (Å) and forces (kcal/mol/Å, ±0.2); atoms in the order of the SMILES, hydrogens last

# F/C=C/c1cccc(Br)c1

Energy above the relaxed shape: 183.5 kcal/mol

F1: at (3.880, -1.205, -0.008); force (335.2, -36.2, -91.3)
C2: at (2.775, -1.016, 0.172); force (-413.0, 123.1, 28.2)
C3: at (1.820, -0.063, -0.594); force (75.5, -142.0, 199.9)
C4: at (0.460, 0.198, -0.322); force (197.5, -106.1, 325.3)
C5: at (-0.321, 0.336, -1.168); force (-282.4, 131.3, -397.7)
C6: at (-1.770, 0.515, -1.131); force (18.4, -26.2, 74.0)
C7: at (-2.338, 0.240, 0.074); force (16.6, 49.9, 49.9)
C8: at (-1.322, 0.069, 1.293); force (-389.1, 41.0, -68.2)
Br9: at (-2.070, -0.180, 2.875); force (-36.3, -8.1, 70.1)
C10: at (-0.195, -0.113, 1.080); force (369.3, -21.7, -128.9)
H11: at (2.479, -1.589, 1.023); force (-32.2, -2.7, 17.5)
H12: at (2.334, 0.193, -1.342); force (70.4, 65.8, -145.0)
H13: at (-0.116, 0.758, -2.304); force (18.4, -37.8, 60.5)
H14: at (-2.274, 0.960, -1.941); force (-13.7, -0.9, -20.1)
H15: at (-3.353, 0.600, 0.360); force (16.1, -18.9, -9.0)
H16: at (0.376, -0.421, 1.873); force (49.4, -10.6, 34.8)

# CN(C)C[C@H](O)CP(=O)(O)O

Energy above the relaxed shape: 10.4 kcal/mol

C1: at (-0.279, -2.047, -0.101); force (86.1, -42.6, -20.3)
N2: at (0.783, -0.981, 0.076); force (-34.3, -22.6, -17.4)
C3: at (2.092, -1.614, 0.107); force (16.2, 45.7, -1.6)
C4: at (0.538, -0.210, 1.297); force (-19.6, -38.9, -1.5)
C5: at (-0.636, 0.740, 1.280); force (26.6, 59.4, 21.1)
O6: at (-1.879, 0.180, 1.232); force (-23.0, -19.4, 12.5)
C7: at (-0.488, 1.901, 0.273); force (11.8, 12.9, -19.0)
P8: at (-0.831, 1.408, -1.440); force (-17.6, -23.8, 21.0)
O9: at (-2.127, 0.680, -1.468); force (10.0, 7.2, -2.4)
O10: at (0.411, 0.635, -1.961); force (4.5, 1.5, -0.5)
O11: at (-0.825, 2.722, -2.284); force (18.1, 10.6, -5.2)
H12: at (-0.178, -2.821, 0.701); force (-8.2, 17.4, -4.8)
H13: at (-1.227, -1.650, -0.188); force (-40.8, 17.6, -0.3)
H14: at (0.001, -2.622, -1.049); force (-12.7, 21.6, 24.6)
H15: at (2.185, -2.269, 0.947); force (6.0, -11.4, 15.2)
H16: at (2.847, -0.781, 0.148); force (-11.8, -20.6, 6.3)
H17: at (2.311, -2.138, -0.801); force (-5.3, -9.7, -11.9)
H18: at (0.373, -0.926, 2.124); force (2.5, 5.5, -1.1)
H19: at (1.432, 0.314, 1.476); force (24.2, 21.9, 10.8)
H20: at (-0.537, 1.314, 2.255); force (-4.4, -21.9, -14.5)
H21: at (-2.240, 0.229, 0.339); force (0.5, 2.5, -9.4)
H22: at (0.541, 2.352, 0.282); force (-20.6, -7.9, 5.7)
H23: at (-1.233, 2.691, 0.514); force (11.9, -11.4, -1.6)
H24: at (0.670, -0.062, -1.251); force (-3.3, 2.8, 1.5)
H25: at (-1.681, 2.909, -2.641); force (-17.1, 3.6, -7.1)

# [N-]=[N+]=NC(=O)[C@H]1CCC[C@@H]([N+](=O)[O-])C1

Energy above the relaxed shape: 124.7 kcal/mol

N1: at (3.694, -3.524, -2.125); force (-80.1, 47.9, 23.3)
N2: at (2.726, -2.958, -1.801); force (70.2, -36.9, -17.1)
N3: at (1.639, -2.496, -1.416); force (-15.5, -62.4, 14.8)
C4: at (1.574, -1.155, -1.091); force (26.7, -5.8, -63.9)
O5: at (2.427, -0.471, -1.570); force (33.7, 50.7, 9.9)
C6: at (0.322, -0.678, -0.549); force (-37.1, 59.8, 11.0)
C7: at (0.336, -0.823, 0.951); force (-138.7, -166.5, 0.8)
C8: at (-1.079, -0.415, 1.726); force (20.4, -99.4, -254.8)
C9: at (-1.294, 0.895, 1.279); force (-1.8, 158.6, 108.1)
C10: at (-1.223, 1.259, -0.164); force (116.9, 24.3, 20.6)
N11: at (-1.256, 2.688, -0.398); force (-60.2, 184.4, 16.5)
O12: at (-2.334, 3.180, -1.083); force (101.1, -58.1, 54.9)
O13: at (-0.435, 3.584, 0.186); force (-62.8, -101.2, -54.7)
C14: at (0.198, 0.922, -0.776); force (-81.5, -101.5, -50.9)
H15: at (-0.529, -1.251, -1.106); force (29.4, 22.8, 32.7)
H16: at (0.342, -2.087, 1.054); force (0.7, 68.9, 1.7)
H17: at (1.088, -0.611, 1.556); force (90.3, 44.2, 41.2)
H18: at (-1.872, -1.110, 0.976); force (39.7, 31.9, 56.0)
H19: at (-1.100, -0.786, 2.618); force (-6.5, -28.6, 124.7)
H20: at (-2.282, 1.285, 1.736); force (29.6, -4.7, -20.9)
H21: at (-0.443, 1.560, 1.862); force (-44.8, -24.8, -32.1)
H22: at (-2.106, 0.987, -0.526); force (-70.4, -43.5, -64.0)
H23: at (0.913, 1.402, -0.215); force (37.2, 28.6, 20.6)
H24: at (0.219, 1.077, -1.878); force (3.6, 11.3, 21.6)

# CN(C)/C(=C/[N+](=O)[O-])C1CC1

Energy above the relaxed shape: 26.3 kcal/mol

C1: at (-1.500, -0.304, -1.856); force (-78.0, -14.9, 13.5)
N2: at (-0.482, -0.604, -0.962); force (62.6, 20.2, 22.2)
C3: at (-0.054, -1.950, -0.973); force (-23.0, -47.8, 31.2)
C4: at (-0.307, 0.102, 0.233); force (6.9, -22.7, -36.0)
C5: at (-1.273, 0.952, 0.582); force (-8.9, 30.0, 31.8)
N6: at (-1.177, 1.909, 1.743); force (-47.6, -52.6, -111.1)
O7: at (-0.369, 1.746, 2.570); force (58.7, -0.2, 71.3)
O8: at (-2.038, 2.749, 1.665); force (-20.5, 40.6, 18.7)
C9: at (0.989, -0.120, 0.934); force (-34.0, 17.8, 59.9)
C10: at (1.978, 1.038, 0.898); force (24.2, -8.2, 15.8)
C11: at (2.276, -0.297, 0.268); force (-67.2, 76.1, -95.9)
H12: at (-1.690, 0.745, -1.930); force (11.3, 17.4, -12.3)
H13: at (-1.423, -0.818, -2.815); force (8.3, 5.9, 3.6)
H14: at (-2.487, -0.646, -1.389); force (14.1, -0.7, -16.3)
H15: at (0.171, -2.338, -1.932); force (12.2, 3.4, -28.6)
H16: at (-0.924, -2.592, -0.670); force (11.9, 4.3, 3.5)
H17: at (0.775, -2.187, -0.294); force (-8.9, 9.3, -6.5)
H18: at (-2.202, 1.105, 0.052); force (5.7, -1.3, 3.9)
H19: at (0.827, -0.512, 1.994); force (11.4, 7.7, -38.4)
H20: at (1.808, 1.873, 0.220); force (-2.3, -6.2, 7.0)
H21: at (2.560, 1.244, 1.822); force (-18.7, 1.3, -17.6)
H22: at (2.920, -0.901, 0.649); force (90.3, -80.3, 60.8)
H23: at (2.320, -0.314, -0.841); force (-8.5, 0.8, 19.6)

# COCC#Cc1ccc(F)cc1

Energy above the relaxed shape: 8.3 kcal/mol

C1: at (1.096, 3.457, 1.232); force (6.9, -10.6, -12.8)
O2: at (0.081, 3.746, 0.283); force (6.1, 2.5, 9.8)
C3: at (-1.057, 2.940, 0.468); force (9.0, 10.2, -44.6)
C4: at (-0.805, 1.544, 0.170); force (-1.0, -6.9, 0.7)
C5: at (-0.551, 0.384, -0.038); force (11.9, -34.1, -12.4)
C6: at (-0.241, -1.017, -0.353); force (-35.8, 8.4, 11.1)
C7: at (-0.983, -2.036, 0.326); force (56.7, 12.9, -44.6)
C8: at (-0.687, -3.351, 0.028); force (9.2, -9.7, -6.1)
C9: at (0.288, -3.634, -0.914); force (-0.9, -12.1, -17.6)
F10: at (0.549, -4.935, -1.251); force (-4.2, 19.1, 11.9)
C11: at (0.949, -2.650, -1.637); force (13.8, -45.1, -10.3)
C12: at (0.653, -1.357, -1.390); force (-23.0, 20.0, 48.5)
H13: at (1.484, 2.431, 1.095); force (-0.3, 9.6, -2.6)
H14: at (0.736, 3.503, 2.254); force (-5.3, 6.8, 6.0)
H15: at (1.884, 4.191, 1.062); force (-1.9, -4.5, 3.2)
H16: at (-1.812, 3.361, -0.188); force (-1.4, -3.3, -7.4)
H17: at (-1.451, 3.046, 1.420); force (-13.3, 3.0, 50.9)
H18: at (-1.682, -1.797, 1.050); force (-28.3, 11.7, 28.4)
H19: at (-1.168, -4.172, 0.508); force (-7.9, -7.8, 6.3)
H20: at (1.705, -2.960, -2.363); force (-8.3, 4.4, 4.3)
H21: at (1.163, -0.567, -1.831); force (17.9, 25.4, -22.8)

# C[C@H](S)c1ccccc1

Energy above the relaxed shape: 107.7 kcal/mol

C1: at (-0.712, -0.719, -2.321); force (-26.5, 89.6, -35.6)
C2: at (0.296, -0.982, -1.226); force (-25.9, 28.0, 8.1)
S3: at (0.091, -2.647, -0.872); force (22.6, -63.3, 37.8)
C4: at (0.223, -0.153, 0.078); force (17.6, 36.3, -92.9)
C5: at (1.383, 0.711, 0.327); force (-182.4, -59.8, 34.9)
C6: at (0.983, 1.553, 1.368); force (386.4, 52.0, -122.3)
C7: at (0.048, 1.662, 2.115); force (-265.8, -47.9, 154.9)
C8: at (-1.029, 0.691, 1.890); force (129.1, 34.8, -146.1)
C9: at (-1.103, 0.044, 0.628); force (37.9, -67.9, 75.0)
H10: at (-0.751, 0.476, -2.596); force (18.9, -63.7, 6.3)
H11: at (-0.583, -1.330, -3.261); force (1.8, 15.8, 26.9)
H12: at (-1.744, -0.742, -2.008); force (-8.6, -20.6, 8.8)
H13: at (1.201, -0.870, -1.730); force (43.9, 10.2, -6.2)
H14: at (1.131, -2.662, 0.055); force (-22.3, -8.3, -16.8)
H15: at (2.212, 0.697, -0.269); force (47.4, 2.1, -21.0)
H16: at (2.036, 2.087, 1.709); force (-60.9, -4.1, -15.4)
H17: at (-0.080, 2.272, 2.992); force (11.2, 5.7, -0.9)
H18: at (-1.782, 0.806, 2.425); force (-157.3, 9.8, 113.3)
H19: at (-1.871, -0.853, 0.545); force (32.9, 51.4, -8.8)

# O=C(O)c1ccc(-c2ccccc2)s1

Energy above the relaxed shape: 32.0 kcal/mol

O1: at (4.230, -2.874, -0.441); force (-0.5, 0.8, 0.5)
C2: at (3.647, -2.047, 0.214); force (0.7, -1.0, -0.6)
O3: at (4.141, -1.537, 1.362); force (0.1, -0.1, 0.3)
C4: at (2.340, -1.485, -0.129); force (-0.7, 0.4, 0.2)
C5: at (1.603, -1.816, -1.237); force (-0.1, -0.7, -0.5)
C6: at (0.379, -1.118, -1.298); force (-1.3, 0.3, -0.5)
C7: at (0.196, -0.264, -0.233); force (-3.5, 1.3, -8.9)
C8: at (-0.953, 0.606, 0.033); force (37.1, -19.5, 100.2)
C9: at (-1.780, 1.141, -0.825); force (75.3, -69.0, -250.3)
C10: at (-2.826, 1.902, -0.787); force (-83.7, 63.3, 50.0)
C11: at (-3.168, 2.250, 0.516); force (-17.3, 13.4, 9.2)
C12: at (-2.401, 1.780, 1.576); force (-0.7, 0.5, 1.3)
C13: at (-1.305, 0.962, 1.339); force (9.4, -5.5, 20.0)
S14: at (1.538, -0.315, 0.838); force (-0.6, 1.2, 0.8)
H15: at (4.992, -1.969, 1.504); force (-0.1, 0.2, -0.1)
H16: at (1.945, -2.543, -1.959); force (-0.1, 0.4, 0.4)
H17: at (-0.357, -1.253, -2.076); force (0.3, 0.7, 0.2)
H18: at (-1.447, 0.849, -2.044); force (-20.3, 17.0, 74.8)
H19: at (-3.411, 2.271, -1.617); force (7.4, -5.5, -2.3)
H20: at (-4.023, 2.883, 0.702); force (-0.5, 0.8, 2.9)
H21: at (-2.661, 2.043, 2.592); force (0.1, -0.1, -0.3)
H22: at (-0.728, 0.582, 2.172); force (-0.7, 0.8, 2.9)

# C=CC/C(=N\CCO)OC

Energy above the relaxed shape: 172.4 kcal/mol

C1: at (3.195, 0.152, -0.839); force (80.4, -33.1, 86.2)
C2: at (2.055, 0.464, -1.316); force (-101.4, 36.8, -45.2)
C3: at (1.014, 1.359, -0.593); force (13.4, -27.3, 64.3)
C4: at (-0.326, 0.695, -0.490); force (49.6, 155.0, -271.5)
N5: at (-0.818, 0.031, 0.275); force (-130.4, -159.7, 156.6)
C6: at (-0.065, -0.270, 1.342); force (75.2, -50.9, 217.4)
C7: at (-0.680, -1.549, 2.284); force (-11.3, 33.6, -30.1)
O8: at (-2.113, -1.186, 2.537); force (42.7, -4.7, -59.8)
O9: at (-1.227, 0.887, -1.752); force (491.7, 232.1, 46.9)
C10: at (-2.256, 0.430, -1.861); force (-230.2, -279.5, 209.6)
H11: at (3.966, -0.480, -1.233); force (-3.2, -3.7, -23.8)
H12: at (3.452, 0.283, 0.249); force (-11.5, 15.5, -25.2)
H13: at (1.689, 0.143, -2.323); force (14.4, 8.6, 19.1)
H14: at (0.802, 2.264, -1.066); force (5.3, 34.4, -26.5)
H15: at (1.311, 1.639, 0.550); force (-9.0, -17.9, -64.1)
H16: at (-0.076, 0.586, 2.179); force (-0.2, -31.5, -45.6)
H17: at (1.071, -0.583, 1.297); force (-47.2, 18.8, -21.1)
H18: at (-0.141, -1.838, 3.276); force (-22.7, 26.0, -42.0)
H19: at (-0.544, -2.381, 1.555); force (-15.4, 0.7, 17.7)
H20: at (-2.361, -0.855, 1.599); force (5.5, -17.2, 52.6)
H21: at (-2.678, 0.445, -2.636); force (-130.5, 33.3, -273.9)
H22: at (-2.940, 0.764, -1.135); force (-41.9, -6.7, 36.1)
H23: at (-2.139, -0.826, -1.888); force (-23.0, 37.6, 22.1)